## Deprotonation enthalpies (calculated, isolated molecules, 298.15 K, machine-learned potential, ±2 kJ/mol)

### CC1CNCCC1C(=O)OC=NO

| ion formed | atom | deprotonation enthalpy (kJ/mol) |
| --- | --- | --- |
| CC1CNCC[C-]1C(=O)OC=NO | C | 1486.4 |
| CC1CNCCC1C(=O)OC=N[O-] | O | 1494.6 |
| CC1C[N-]CCC1C(=O)OC=NO | N | 1599.2 |

### CC1CNCCC1C(F)F

| ion formed | atom | deprotonation enthalpy (kJ/mol) |
| --- | --- | --- |
| CC1C[N-]CCC1C(F)F | N | 1606.9 |

### CC1CNCNC1(CCC(=NO)C1(F)CNCNC1)[Si](C)(C)C

| ion formed | atom | deprotonation enthalpy (kJ/mol) |
| --- | --- | --- |
| CC1CNCNC1(CCC(=N[O-])C1(F)CNCNC1)[Si](C)(C)C | O | 1465.5 |

### CC1CNc2[nH]ncc21

| ion formed | atom | deprotonation enthalpy (kJ/mol) |
| --- | --- | --- |
| CC1CNc2[n-]ncc21 | N | 1475.2 |
| CC1C[N-]c2[nH]ncc21 | N | 1508.8 |

### CC1COC(C#N)CC1(CN)B(O)O

| ion formed | atom | deprotonation enthalpy (kJ/mol) |
| --- | --- | --- |
| CC1COC(C#N)CC1(CN)B([O-])O | O | 1434.9 |
| CC1CO[C-](C#N)CC1(CN)B(O)O | C | 1545.3 |